## Proton affinities of COC(=O)CC=CC(=O)C[N+](=O)[O-] (calculated, isolated molecules, 298.15 K, machine-learned potential, ±0.02 eV)

{"ion_formed": "COC(=[OH+])CC=CC(=O)C[N+](=O)[O-]", "atom": "O", "proton_affinity_ev": 9.044}